**Geometry (calculated, isolated molecules, Å, at the energy minimum)**

**CC(C)COCC1CC1, C8H16O**

Rotational constants (GHz): 4.726, 0.595, 0.574

25
CC(C)COCC1CC1
C -0.4901 -1.2404 3.2458
C -0.8371 -0.4314 2.0032
C -1.1196 1.0223 2.3552
C 0.2892 -0.5364 0.9947
O -0.0813 0.1270 -0.1935
C 0.9513 0.1021 -1.1556
C 0.5089 0.8466 -2.3723
C -0.3322 0.1332 -3.3870
C 1.1014 0.4636 -3.6985
H 0.4086 -0.8446 3.7228
H -1.2987 -1.1944 3.9742
H -0.3108 -2.2887 3.0059
H -1.7282 -0.8602 1.5374
H -1.9583 1.0970 3.0471
H -1.3514 1.6015 1.4644
H -0.2473 1.4703 2.8366
H 0.5107 -1.5903 0.7798
H 1.2025 -0.0840 1.4086
H 1.8591 0.5519 -0.7335
H 1.1914 -0.9361 -1.4248
H 0.2999 1.8954 -2.2146
H -1.1031 0.6930 -3.8929
H -0.5771 -0.8984 -3.1816
H 1.2990 1.2503 -4.4096
H 1.8129 -0.3491 -3.7117

**CC(C)COCN, C5H13NO**

Rotational constants (GHz): 6.483, 1.135, 1.023

20
CC(C)COCN
C -0.8273 0.2151 1.8345
C 0.4253 0.6191 1.0701
C 0.7707 2.0820 1.3151
C 0.2557 0.3795 -0.4167
O 0.0406 -0.9952 -0.6550
C -0.1577 -1.2640 -2.0359
N -0.3721 -2.6515 -2.2775
H -1.6759 0.8254 1.5174
H -0.6914 0.3626 2.9057
H -1.0746 -0.8290 1.6566
H 1.2588 -0.0031 1.4060
H -0.0364 2.7304 0.9686
H 1.6836 2.3714 0.7942
H 0.9141 2.2715 2.3782
H -0.5987 0.9639 -0.7883
H 1.1481 0.7184 -0.9592
H 0.7226 -0.9338 -2.5960
H -1.0252 -0.6983 -2.3894
H 0.4221 -3.1889 -1.9600
H -1.1823 -2.9754 -1.7683

**CC(C)COCN(C)C, C7H17NO**

Rotational constants (GHz): 3.464, 0.689, 0.647

26
CC(C)COCN(C)C
C 3.4161 0.6378 0.0221
C 2.0060 0.3719 0.5320
C 1.4921 1.5406 1.3607
C 1.0821 0.0879 -0.6355
O -0.1978 -0.2477 -0.1501
C -1.1169 -0.5007 -1.2070
N -2.4043 -0.8408 -0.7119
C -3.0240 0.2425 0.0327
C -2.4108 -2.0814 0.0447
H 3.4360 1.5243 -0.6146
H 3.7991 -0.2028 -0.5569
H 4.0978 0.8124 0.8536
H 2.0203 -0.5244 1.1578
H 2.1366 1.7176 2.2217
H 0.4810 1.3542 1.7157
H 1.4795 2.4522 0.7591
H 1.0195 0.9760 -1.2821
H 1.4806 -0.7355 -1.2431
H -0.7382 -1.3258 -1.8206
H -1.1997 0.3975 -1.8292
H -4.0580 -0.0209 0.2501
H -3.0204 1.1464 -0.5748
H -2.5110 0.4555 0.9775
H -1.8655 -2.0043 0.9921
H -1.9585 -2.8720 -0.5525
H -3.4417 -2.3603 0.2586

**CC(C)COCc1ccc(F)cc1, C11H15FO**

Rotational constants (GHz): 1.447, 0.374, 0.346

28
CC(C)COCc1ccc(F)cc1
C -0.1210 -2.9882 -1.8628
C 0.8288 -1.8230 -1.6183
C 0.5625 -0.6846 -2.5936
C 0.6844 -1.3509 -0.1861
O 1.6531 -0.3528 0.0789
C 1.4864 0.2322 1.3527
C 0.2649 1.1138 1.4389
C -0.0122 2.0180 0.4133
C -1.1240 2.8470 0.4759
C -1.9480 2.7639 1.5857
F -3.0238 3.5664 1.6539
C -1.7067 1.8813 2.6200
C -0.5926 1.0509 2.5321
H -0.0438 -3.3423 -2.8900
H -1.1551 -2.6796 -1.6956
H 0.0920 -3.8265 -1.1992
H 1.8583 -2.1670 -1.7486
H 1.2343 0.1516 -2.4112
H -0.4647 -0.3286 -2.4860
H 0.6965 -1.0176 -3.6226
H -0.3259 -0.9500 -0.0326
H 0.8234 -2.1870 0.5113
H 1.4353 -0.5418 2.1276
H 2.3877 0.8201 1.5245
H 0.6430 2.0591 -0.4460
H -1.3562 3.5491 -0.3109
H -2.3811 1.8432 3.4623
H -0.3953 0.3433 3.3269

**CC(C)COCc1ccc(N)cc1, C11H17NO**

Rotational constants (GHz): 1.435, 0.382, 0.355

30
CC(C)COCc1ccc(N)cc1
C 1.1152 -2.1239 -1.7953
C 0.6621 -2.7965 -0.5065
C 1.8528 -3.3088 0.2932
C -0.1427 -1.8373 0.3468
O -1.3085 -1.4519 -0.3559
C -2.0410 -0.4511 0.3245
C -1.3393 0.8823 0.3432
C -1.2117 1.6233 1.5125
C -0.5779 2.8612 1.5166
C -0.0438 3.3820 0.3391
N 0.6570 4.5914 0.3462
C -0.1601 2.6365 -0.8381
C -0.8024 1.4084 -0.8322
H 0.2629 -1.7694 -2.3710
H 1.7528 -1.2665 -1.5685
H 1.6881 -2.8153 -2.4129
H 0.0124 -3.6393 -0.7573
H 1.5351 -3.8208 1.2017
H 2.4449 -4.0062 -0.2981
H 2.5041 -2.4817 0.5822
H -0.4279 -2.3116 1.2951
H 0.4676 -0.9562 0.5829
H -2.9888 -0.3774 -0.2085
H -2.2551 -0.7676 1.3526
H -1.6118 1.2314 2.4394
H -0.4835 3.4200 2.4389
H 0.3821 5.2224 1.0805
H 0.6792 5.0591 -0.5447
H 0.2583 3.0255 -1.7579
H -0.8804 0.8383 -1.7487

**CC(C)COCc1ccccc1, C11H16O**

Rotational constants (GHz): 1.708, 0.482, 0.452

28
CC(C)COCc1ccccc1
C 0.7366 -1.9044 1.8185
C 1.3831 -2.1117 0.4557
C 0.9195 -3.4156 -0.1799
C 1.0709 -0.9533 -0.4693
O 1.6578 0.2249 0.0518
C 1.3033 1.3755 -0.6861
C -0.1386 1.7760 -0.4938
C -0.9357 2.1370 -1.5751
C -2.2607 2.5200 -1.3823
C -2.7999 2.5345 -0.1024
C -2.0096 2.1666 0.9838
C -0.6869 1.7923 0.7889
H -0.3511 -1.8828 1.7202
H 1.0564 -0.9636 2.2621
H 0.9967 -2.7144 2.4998
H 2.4686 -2.1432 0.5810
H 1.1387 -4.2602 0.4723
H 1.4101 -3.5918 -1.1373
H -0.1587 -3.3990 -0.3501
H 1.4686 -1.1441 -1.4744
H -0.0166 -0.8313 -0.5552
H 1.9628 2.1657 -0.3281
H 1.5050 1.2240 -1.7530
H -0.5211 2.1127 -2.5749
H -2.8709 2.7956 -2.2308
H -3.8299 2.8245 0.0495
H -2.4261 2.1719 1.9815
H -0.0723 1.4941 1.6275